## Conformers, calculated (isolated molecules, atoms numbered as in the SMILES, hydrogens last, from a machine-learned potential, ±0.4 kJ/mol)

### CN(c1cocn1)[C@H]1CNC[C@H]2OCC[C@H]21

conformer: shape | energy above the lowest (kJ/mol)
- 1: C1-N2-C3-C4 7°; C1-N2-C8-C9 -54°; N2 on C8 equatorial; O13 on C12 equatorial; C15 on C16 axial | 0.0
- 2: C1-N2-C3-C4 -7°; C1-N2-C8-C9 -45°; N2 on C8 equatorial; O13 on C12 equatorial; C15 on C16 axial | 2.2
- 3: C1-N2-C3-C4 -6°; C1-N2-C8-C9 -43°; N2 on C8 equatorial; O13 on C12 equatorial; C15 on C16 axial | 2.4
- 4: C1-N2-C3-C4 -4°; C1-N2-C8-C9 156°; N2 on C8 equatorial; O13 on C12 equatorial; C15 on C16 axial | 4.0
- 5: C1-N2-C3-C4 -161°; C1-N2-C8-C9 -53°; N2 on C8 equatorial; O13 on C12 equatorial; C15 on C16 axial | 6.3

### CN(c1cocn1)[C@H]1CNC[C@H]2OCC[C@@H]21

- 1: C1-N2-C3-C4 8°; C1-N2-C8-C9 -73°; N2 on C8 equatorial; O13 on C12 equatorial; C15 on C16 equatorial | 0.0
- 2: C1-N2-C3-C4 -9°; C1-N2-C8-C9 -65°; N2 on C8 equatorial; O13 on C12 equatorial; C15 on C16 equatorial | 0.6
- 3: C1-N2-C3-C4 -6°; C1-N2-C8-C9 141°; N2 on C8 equatorial; O13 on C12 equatorial; C15 on C16 equatorial | 5.8
- 4: C1-N2-C3-C4 -157°; C1-N2-C8-C9 -73°; N2 on C8 equatorial; O13 on C12 equatorial; C15 on C16 equatorial | 7.9